Computed reaction enthalpies from bond strengths (gas phase, 298.15 K, bond dissociation enthalpies in kJ/mol, machine-learned potential, ±2 kJ/mol)

CSC1CC1C=COc1ccccc1 + hydrogen fluoride, F → FC=COc1ccccc1 + methylthiocyclopropane, CSC1CC1: ΔH 81.3 kJ/mol
  broken: C-C in CSC1CC1C=COc1ccccc1 477.4, F-H in hydrogen fluoride, F 570.3
  formed: C-F in FC=COc1ccccc1 512.4, C-H in methylthiocyclopropane, CSC1CC1 454.0

C=NC(=O)CCCO + chlorine, ClCl → C=NCl + O=C(Cl)CCCO: ΔH -18.1 kJ/mol
  broken: N-C in C=NC(=O)CCCO 315.0, Cl-Cl in chlorine, ClCl 242.0
  formed: N-Cl in C=NCl 220.1, C-Cl in O=C(Cl)CCCO 355.0

OB(O)PCCF + chloromethane, CCl → methane, C + OB(O)PCC(F)Cl: ΔH -27.2 kJ/mol
  broken: H-C in OB(O)PCCF 417.3, C-Cl in chloromethane, CCl 349.7
  formed: H-C in methane, C 438.0, C-Cl in OB(O)PCC(F)Cl 356.2

CC(C)CC=NCC1CC1 + chlorine, ClCl → CC(C)CC=NCCl + chlorocyclopropane, ClC1CC1: ΔH -77.2 kJ/mol
  broken: C-C in CC(C)CC=NCC1CC1 368.2, Cl-Cl in chlorine, ClCl 242.0
  formed: C-Cl in CC(C)CC=NCCl 303.6, C-Cl in chlorocyclopropane, ClC1CC1 383.8